Enthalpies of isomers of C11H18N2O2S (calculated, gas phase, 298.15 K, ±1.1 kJ/mol):

{"isomer": "O[C@@H]1CC[C@@H]2CNC[C@@]21/N=C/[C@@H]1CCOS1", "relative_enthalpy_kj_per_mol": 0.0}
{"isomer": "O[C@@H]1CC[C@@H]2CNC[C@@]21/N=C\\[C@@H]1CCOS1", "relative_enthalpy_kj_per_mol": 7.3}
{"isomer": "O[C@@H]1CC[C@@H]2CNC[C@@]21/N=C\\[C@H]1CCOS1", "relative_enthalpy_kj_per_mol": 16.0}
{"isomer": "O[C@@H]1CC[C@@H]2CNC[C@]21/N=C/[C@H]1CCOS1", "relative_enthalpy_kj_per_mol": 40.3}